Isomers, computed (isolated molecules, 298.15 K)

C12H20N2O3S3Si (±1.3 kJ/mol)

isomer: relative enthalpy (kJ/mol)
C[C@]1([Si](C)(C)C)C[C@@H](COc2cnns2)S[C@H](C(=O)O)S1: 0.0
C[C@]1([Si](C)(C)C)C[C@@H](COc2cnns2)S[C@@H](C(=O)O)S1: 6.9
C[C@]1([Si](C)(C)C)C[C@H](COc2cnns2)S[C@H](C(=O)O)S1: 14.9

C7H12N2O4S (±1 kJ/mol)

NS(=O)(=O)[C@H]1C[C@@]2(/C=N\O)CC[C@H]2O1: 0.0
NS(=O)(=O)[C@H]1C[C@@]2(/C=N/O)CC[C@@H]2O1: 108.0
NS(=O)(=O)[C@H]1C[C@]2(/C=N/O)CC[C@H]2O1: 121.7
NS(=O)(=O)[C@H]1C[C@]2(/C=N\O)CC[C@H]2O1: 123.4

C10H15NO (±0.9 kJ/mol)

C#C[C@]12NCC[C@H]1COC[C@H]2C: 0.0
C#C[C@]12NCC[C@@H]1COC[C@@H]2C: 10.7
C#C[C@]12NCC[C@H]1COC[C@@H]2C: 15.5
C#C[C@]12NCC[C@@H]1COC[C@H]2C: 26.4

C10H14ClNOS (±1 kJ/mol)

C=C[C@]1(C)CN[C@H](C#CO)CS[C@H]1Cl: 0.0
C=C[C@]1(C)CN[C@@H](C#CO)CS[C@H]1Cl: 2.0
C=C[C@]1(C)CN[C@H](C#CO)CS[C@@H]1Cl: 10.9
C=C[C@]1(C)CN[C@@H](C#CO)CS[C@@H]1Cl: 11.2

C5H7F3N2O (±2 kJ/mol)

N[C@H]1CC(=O)N(C(F)(F)F)C1: 0.0
NC(=O)[C@H]1CCN1C(F)(F)F: 42.5
NN1C[C@H](C(F)(F)F)CC1=O: 52.4

C4H7BO4 (±0.8 kJ/mol)

COC(=O)/C=C\B(O)O: 0.0
COC(=O)/C=C/B(O)O: 14.2

C7H9F3O (±0.9 kJ/mol)

FC(F)(F)[C@H]1O[C@@H]1C1CCC1: 0.0
FC(F)(F)[C@H]1O[C@H]1C1CCC1: 11.8

C5H5NO (±0.7 kJ/mol)

N#CC/C=C/C=O: 0.0
N#CC/C=C\C=O: 9.6